**Conformers (calculated, isolated molecules, atoms numbered as in the SMILES, hydrogens last, ±0.004 eV)**

Nc1nn[nH]c1C(=O)CC(=O)O

conformer: shape | energy above the lowest (eV)
1: H13-N1-C2-N3 164°; N5-C6-C7-O8 -176°; C6-C7-C9-C10 -62°; C7-C9-C10-O11 78°; C9-C10-O12-H18 179°; hydrogen bond N1-H···O8 2.30 Å; hydrogen bond N5-H···O11 2.01 Å | 0.000
2: H13-N1-C2-N3 -138°; N5-C6-C7-O8 3°; C6-C7-C9-C10 -81°; C7-C9-C10-O11 89°; C9-C10-O12-H18 177°; hydrogen bond N1-H···O11 2.01 Å | 0.002
3: H13-N1-C2-N3 7°; N5-C6-C7-O8 -4°; C6-C7-C9-C10 92°; C7-C9-C10-O11 110°; C9-C10-O12-H18 178° | 0.102
4: H13-N1-C2-N3 -20°; N5-C6-C7-O8 177°; C6-C7-C9-C10 72°; C7-C9-C10-O11 91°; C9-C10-O12-H18 178°; hydrogen bond N1-H···O8 2.29 Å | 0.108

COP(=O)(OC)OCC(=O)NCCl

1: C1-O2-P3-O4 -39°; O2-P3-O5-C6 76°; O2-P3-O7-C8 45°; P3-O7-C8-C9 -124°; O7-C8-C9-O10 174° | 0.000
2: C1-O2-P3-O4 39°; O2-P3-O5-C6 -84°; O2-P3-O7-C8 169°; P3-O7-C8-C9 -179°; O7-C8-C9-O10 175° | 0.006
3: C1-O2-P3-O4 39°; O2-P3-O5-C6 -84°; O2-P3-O7-C8 170°; P3-O7-C8-C9 -171°; O7-C8-C9-O10 -179° | 0.010
4: C1-O2-P3-O4 179°; O2-P3-O5-C6 172°; O2-P3-O7-C8 -94°; P3-O7-C8-C9 -165°; O7-C8-C9-O10 179° | 0.056